Conformers, computed (gas phase, atoms numbered as in the SMILES, hydrogens last, from a machine-learned potential, ±0.4 kJ/mol)

CC#CCC(=S)C(F)(F)F:

conformer: shape | ΔE (kJ/mol)
1: C3-C4-C5-S6 -122°; C4-C5-C7-F8 152° | 0.0
2: C3-C4-C5-S6 95°; C4-C5-C7-F8 169° | 0.7

C[C@H]1N[C@H](Br)Sc2nn(C(=O)[C@H](O)c3ncc([N+](=O)[O-])o3)cc21:

1: N8-N9-C10-O11 -179°; N9-C10-C12-O13 -178°; C10-C12-O13-H31 -6°; C10-C12-C14-N15 -149°; C16-C17-N18-O19 -2°; hydrogen bond O13-H···O11 2.00 Å | 0.0
2: N8-N9-C10-O11 180°; N9-C10-C12-O13 59°; C10-C12-O13-H31 -66°; C10-C12-C14-N15 -34°; C16-C17-N18-O19 0°; hydrogen bond O13-H···N8 2.09 Å | 3.2
3: N8-N9-C10-O11 -179°; N9-C10-C12-O13 60°; C10-C12-O13-H31 -72°; C10-C12-C14-N15 146°; C16-C17-N18-O19 -179°; hydrogen bond O13-H···N8 2.17 Å | 6.5
4: N8-N9-C10-O11 -180°; N9-C10-C12-O13 -179°; C10-C12-O13-H31 -5°; C10-C12-C14-N15 -147°; C16-C17-N18-O19 -2°; hydrogen bond O13-H···O11 2.00 Å | 9.4